Calculated geometry (gas phase, Å, at the energy minimum)

**O=C1CC[C@@H]1Cc1ccccc1, C11H12O**

24
O=C1CC[C@@H]1Cc1ccccc1
O -1.165 -1.104 -2.608
C -1.396 -1.033 -1.433
C -2.301 -0.151 -0.581
C -1.913 -1.024 0.643
C -0.890 -1.821 -0.218
C 0.599 -1.631 0.089
C 1.014 -0.187 0.181
C 1.084 0.461 1.415
C 1.426 1.807 1.497
C 1.707 2.525 0.340
C 1.649 1.888 -0.895
C 1.306 0.543 -0.973
H -1.921 0.870 -0.534
H -3.348 -0.134 -0.877
H -1.478 -0.472 1.471
H -2.729 -1.641 1.009
H -1.109 -2.886 -0.303
H 1.171 -2.128 -0.697
H 0.828 -2.139 1.028
H 0.878 -0.096 2.320
H 1.478 2.292 2.462
H 1.976 3.570 0.400
H 1.874 2.437 -1.799
H 1.261 0.053 -1.937

Rotational constants (GHz): 1.685, 0.706, 0.637

**O=C1CC[C@@H]1O, C4H6O2**

12
O=C1CC[C@@H]1O
O -0.551 2.043 -0.582
C -0.200 1.051 -0.004
C 1.147 0.497 0.443
C 0.578 -0.888 0.021
C -0.865 -0.312 0.120
O -1.839 -0.648 -0.818
H 1.283 0.579 1.520
H 2.018 0.885 -0.074
H 0.803 -1.734 0.660
H 0.820 -1.116 -1.014
H -1.247 -0.463 1.132
H -1.946 0.108 -1.404

Rotational constants (GHz): 4.936, 4.192, 2.482